Bond lengths and angles, calculated (isolated molecules, atoms numbered as in the SMILES, hydrogens last)

**NS(=O)(=O)[C@H]1C[C@H](/N=C\[C@@]23CCC[C@H](C(=O)O)C[C@H]2C3)C[C@H]1F**

{"bond": "N1-S2", "length_angstrom": 1.628}
{"bond": "S2=O3", "length_angstrom": 1.427}
{"bond": "S2=O4", "length_angstrom": 1.427}
{"bond": "S2-C5", "length_angstrom": 1.790}
{"bond": "C5-C6", "length_angstrom": 1.547}
{"bond": "C6-C7", "length_angstrom": 1.540}
{"bond": "C7-N8", "length_angstrom": 1.459}
{"bond": "N8=C9", "length_angstrom": 1.274}
{"bond": "C9-C10", "length_angstrom": 1.503}
{"bond": "C10-C11", "length_angstrom": 1.511}
{"bond": "C11-C12", "length_angstrom": 1.540}
{"bond": "C12-C13", "length_angstrom": 1.545}
{"bond": "C13-C14", "length_angstrom": 1.560}
{"bond": "C14-C15", "length_angstrom": 1.511}
{"bond": "C15=O16", "length_angstrom": 1.203}
{"bond": "C15-O17", "length_angstrom": 1.351}
{"bond": "C14-C18", "length_angstrom": 1.550}
{"bond": "C18-C19", "length_angstrom": 1.499}
{"bond": "C19-C20", "length_angstrom": 1.499}
{"bond": "C7-C21", "length_angstrom": 1.528}
{"bond": "C21-C22", "length_angstrom": 1.514}
{"bond": "C22-F23", "length_angstrom": 1.394}
{"bond": "C22-C5", "length_angstrom": 1.540}
{"bond": "C19-C10", "length_angstrom": 1.499}
{"bond": "C20-C10", "length_angstrom": 1.520}

{"angle": "N1-S2-O3", "value_degrees": 107.4}
{"angle": "N1-S2-O4", "value_degrees": 106.1}
{"angle": "N1-S2-C5", "value_degrees": 107.8}
{"angle": "O3-S2-O4", "value_degrees": 121.3}
{"angle": "O3-S2-C5", "value_degrees": 107.3}
{"angle": "O4-S2-C5", "value_degrees": 106.2}
{"angle": "S2-C5-C6", "value_degrees": 108.3}
{"angle": "S2-C5-C22", "value_degrees": 114.1}
{"angle": "C6-C5-C22", "value_degrees": 104.7}
{"angle": "C5-C6-C7", "value_degrees": 106.1}
{"angle": "C6-C7-N8", "value_degrees": 108.0}
{"angle": "C6-C7-C21", "value_degrees": 103.6}
{"angle": "N8-C7-C21", "value_degrees": 108.4}
{"angle": "C7-N8-C9", "value_degrees": 119.4}

**NS(=O)(=O)[C@H]1C[C@@H](/N=C/[C@@]23CCC[C@H](C(=O)O)C[C@H]2C3)C[C@H]1F**

{"bond": "N1-S2", "length_angstrom": 1.622}
{"bond": "S2=O3", "length_angstrom": 1.426}
{"bond": "S2=O4", "length_angstrom": 1.428}
{"bond": "S2-C5", "length_angstrom": 1.785}
{"bond": "C5-C6", "length_angstrom": 1.536}
{"bond": "C6-C7", "length_angstrom": 1.549}
{"bond": "C7-N8", "length_angstrom": 1.453}
{"bond": "N8=C9", "length_angstrom": 1.271}
{"bond": "C9-C10", "length_angstrom": 1.483}
{"bond": "C10-C11", "length_angstrom": 1.509}
{"bond": "C11-C12", "length_angstrom": 1.543}
{"bond": "C12-C13", "length_angstrom": 1.546}
{"bond": "C13-C14", "length_angstrom": 1.543}
{"bond": "C14-C15", "length_angstrom": 1.506}
{"bond": "C15=O16", "length_angstrom": 1.200}
{"bond": "C15-O17", "length_angstrom": 1.360}
{"bond": "C14-C18", "length_angstrom": 1.558}
{"bond": "C18-C19", "length_angstrom": 1.498}
{"bond": "C19-C20", "length_angstrom": 1.489}
{"bond": "C7-C21", "length_angstrom": 1.535}
{"bond": "C21-C22", "length_angstrom": 1.516}
{"bond": "C22-F23", "length_angstrom": 1.396}
{"bond": "C22-C5", "length_angstrom": 1.528}
{"bond": "C19-C10", "length_angstrom": 1.516}
{"bond": "C20-C10", "length_angstrom": 1.521}

{"angle": "N1-S2-O3", "value_degrees": 107.8}
{"angle": "N1-S2-O4", "value_degrees": 106.2}
{"angle": "N1-S2-C5", "value_degrees": 108.2}
{"angle": "O3-S2-O4", "value_degrees": 121.8}
{"angle": "O3-S2-C5", "value_degrees": 105.9}
{"angle": "O4-S2-C5", "value_degrees": 106.3}
{"angle": "S2-C5-C6", "value_degrees": 114.8}
{"angle": "S2-C5-C22", "value_degrees": 115.2}
{"angle": "C6-C5-C22", "value_degrees": 106.7}
{"angle": "C5-C6-C7", "value_degrees": 106.2}
{"angle": "C6-C7-N8", "value_degrees": 109.2}
{"angle": "C6-C7-C21", "value_degrees": 104.5}
{"angle": "N8-C7-C21", "value_degrees": 110.3}
{"angle": "C7-N8-C9", "value_degrees": 117.4}

**N#C[C@](N)(CC=O)B(O)O**

{"bond": "N1#C2", "length_angstrom": 1.157}
{"bond": "C2-C3", "length_angstrom": 1.468}
{"bond": "C3-N4", "length_angstrom": 1.471}
{"bond": "C3-C5", "length_angstrom": 1.535}
{"bond": "C5-C6", "length_angstrom": 1.501}
{"bond": "C6=O7", "length_angstrom": 1.210}
{"bond": "C3-B8", "length_angstrom": 1.611}
{"bond": "B8-O9", "length_angstrom": 1.349}
{"bond": "B8-O10", "length_angstrom": 1.355}

{"angle": "N1-C2-C3", "value_degrees": 178.9}
{"angle": "C2-C3-N4", "value_degrees": 107.5}
{"angle": "C2-C3-C5", "value_degrees": 107.8}
{"angle": "C2-C3-B8", "value_degrees": 107.2}
{"angle": "N4-C3-C5", "value_degrees": 115.0}
{"angle": "N4-C3-B8", "value_degrees": 107.6}
{"angle": "C5-C3-B8", "value_degrees": 111.4}
{"angle": "C3-C5-C6", "value_degrees": 111.7}
{"angle": "C5-C6-O7", "value_degrees": 123.3}
{"angle": "C3-B8-O9", "value_degrees": 119.8}
{"angle": "C3-B8-O10", "value_degrees": 117.7}
{"angle": "O9-B8-O10", "value_degrees": 122.4}

**C=C/C=N/OC(=O)CCl**

{"bond": "C1=C2", "length_angstrom": 1.337}
{"bond": "C2-C3", "length_angstrom": 1.449}
{"bond": "C3=N4", "length_angstrom": 1.280}
{"bond": "N4-O5", "length_angstrom": 1.412}
{"bond": "O5-C6", "length_angstrom": 1.371}
{"bond": "C6=O7", "length_angstrom": 1.190}
{"bond": "C6-C8", "length_angstrom": 1.514}
{"bond": "C8-Cl9", "length_angstrom": 1.763}

{"angle": "C1-C2-C3", "value_degrees": 121.7}
{"angle": "C2-C3-N4", "value_degrees": 119.2}
{"angle": "C3-N4-O5", "value_degrees": 108.9}
{"angle": "N4-O5-C6", "value_degrees": 113.6}
{"angle": "O5-C6-O7", "value_degrees": 118.0}
{"angle": "O5-C6-C8", "value_degrees": 115.6}
{"angle": "O7-C6-C8", "value_degrees": 126.4}
{"angle": "C6-C8-Cl9", "value_degrees": 110.9}